## Electron affinities of radicals, computed (isolated molecules, 298.15 K, ±0.02 eV)

{"radical": "C=CCC(C)CC[NH]", "anion": "C=CCC(C)CC[NH-]", "electron_affinity_ev": 0.885}
{"radical": "C=CCC(C)C[N]C(C)=O", "anion": "C=CCC(C)C[N-]C(C)=O", "electron_affinity_ev": 2.728}
{"radical": "[CH2]C(=O)NCC(C)CC=C", "anion": "C=CCC(C)CNC([CH2-])=O", "electron_affinity_ev": 1.666}
{"radical": "[CH2]C(=O)OCC(C)CC=C", "anion": "C=CCC(C)COC([CH2-])=O", "electron_affinity_ev": 1.827}